Bond dissociation enthalpies, calculated (isolated molecules, 298.15 K, some bonds left out, ±2 kJ/mol)

CC1(C)CCOC1CO:

| bond | radicals formed | bond dissociation enthalpy (kJ/mol) |
| --- | --- | --- |
| C-C | CC1(C)[CH]OCC1 + [CH2]O | 349.1 |
| C-C | methyl radical ([CH3]) + C[C]1CCOC1CO | 356.4 |
| C-H | CC1(C)CCO[C]1CO + hydrogen atom ([H]) | 387.8 |
| C-H | CC1(C)C[CH]OC1CO + hydrogen atom ([H]) | 392.0 |
| C-H | CC1(C)CCOC1[CH]O + hydrogen atom ([H]) | 392.9 |
| C-O | [CH2]C1OCCC1(C)C + hydroxyl radical ([OH]) | 398.1 |
| C-H | CC1(C)[CH]COC1CO + hydrogen atom ([H]) | 412.8 |
| C-H | [CH2]C1(C)CCOC1CO + hydrogen atom ([H]) | 424.7 |
| O-H | CC1(C)CCOC1C[O] + hydrogen atom ([H]) | 443.8 |

CC1(C)SCC2CCCC([Si](C)(C)C)CC21:

| bond | radicals formed | bond dissociation enthalpy (kJ/mol) |
| --- | --- | --- |
| C-C | methyl radical ([CH3]) + C[C]1SCC2CCCC([Si](C)(C)C)CC12 | 336.0 |
| C-Si | CC1(C)SCC2CCC[CH]CC21 + C[Si](C)C | 350.6 |
| C-H | CC1(C)SCC2CCC[C]([Si](C)(C)C)CC21 + hydrogen atom ([H]) | 378.8 |
| C-H | CC1(C)S[CH]C2CCCC([Si](C)(C)C)CC21 + hydrogen atom ([H]) | 379.0 |
| C-H | CC1(C)SCC2CC[CH]C([Si](C)(C)C)CC21 + hydrogen atom ([H]) | 387.8 |
| C-Si | C[Si](C)C1CCCC2CSC(C)(C)C2C1 + methyl radical ([CH3]) | 389.6 |
| C-H | CC1(C)SCC2CCCC([Si](C)(C)C)[CH]C21 + hydrogen atom ([H]) | 389.6 |
| C-H | CC1(C)SC[C]2CCCC([Si](C)(C)C)CC21 + hydrogen atom ([H]) | 390.5 |
| C-H | CC1(C)SCC2CCCC([Si](C)(C)C)C[C]21 + hydrogen atom ([H]) | 391.2 |
| C-H | CC1(C)SCC2[CH]CCC([Si](C)(C)C)CC21 + hydrogen atom ([H]) | 406.8 |
| C-H | CC1(C)SCC2C[CH]CC([Si](C)(C)C)CC21 + hydrogen atom ([H]) | 408.2 |
| C-H | [CH2]C1(C)SCC2CCCC([Si](C)(C)C)CC21 + hydrogen atom ([H]) | 416.7 |
| C-H | [CH2][Si](C)(C)C1CCCC2CSC(C)(C)C2C1 + hydrogen atom ([H]) | 422.7 |

CC1(C=NO)SC1CN:

| bond | radicals formed | bond dissociation enthalpy (kJ/mol) |
| --- | --- | --- |
| N-O | CC1(C=[N])SC1CN + hydroxyl radical ([OH]) | 260.4 |
| C-C | methyl radical ([CH3]) + NCC1S[C]1C=NO | 340.1 |
| C-C | CC1(C=NO)[CH]S1 + [CH2]N | 350.9 |
| O-H | CC1(C=N[O])SC1CN + hydrogen atom ([H]) | 356.9 |
| C-C | C[C]1SC1CN + [CH]=NO | 406.4 |
| C-H | CC1(C=NO)S[C]1CN + hydrogen atom ([H]) | 413.7 |
| N-H | CC1(C=NO)SC1C[NH] + hydrogen atom ([H]) | 425.5 |
| C-H | CC1([C]=NO)SC1CN + hydrogen atom ([H]) | 440.8 |